A distorted molecule, calculated positions (Å) and forces (eV/Å, ±0.009). Atoms in the order of the SMILES, hydrogens last

**C[S@@](=O)[C@H]1C(=O)NC(=O)[C@H]1[N+](=O)[O-]**

Energy above the relaxed shape: 0.486 eV

Positions:
C1 -1.876 -1.973 0.799
S2 -0.869 -1.427 -0.581
O3 -1.784 -0.917 -1.624
C4 -0.276 0.104 0.251
C5 0.848 -0.128 1.245
O6 0.932 -1.009 2.059
N7 1.754 0.903 1.076
C8 1.472 1.757 0.028
O9 2.086 2.738 -0.279
C10 0.238 1.185 -0.692
N11 0.741 0.700 -2.078
O12 1.466 -0.349 -1.915
O13 0.493 1.267 -3.003
H14 -2.328 -2.913 0.492
H15 -2.648 -1.229 0.988
H16 -1.230 -2.121 1.663
H17 -1.139 0.498 0.790
H18 2.577 1.003 1.650
H19 -0.478 1.956 -0.948

Forces:
C1 -0.022 0.028 -0.029
S2 0.139 -0.007 0.048
O3 -0.057 0.048 -0.059
C4 0.073 -0.057 -0.209
C5 0.029 0.002 -0.033
O6 -0.012 0.006 0.000
N7 -0.007 0.028 -0.006
C8 -0.082 -0.200 -0.163
O9 0.050 0.081 -0.021
C10 -0.099 0.333 -0.523
N11 2.840 -5.961 8.593
O12 -1.068 1.706 -0.923
O13 -1.652 3.900 -6.858
H14 -0.004 -0.008 0.004
H15 -0.006 -0.006 0.011
H16 0.003 -0.001 -0.003
H17 -0.018 0.013 -0.003
H18 -0.021 -0.003 -0.015
H19 -0.084 0.096 0.187

Bond to hydrogen, length, relaxed length, force on H away from its neighbour:
C1–H14 1.087 1.087 0.007
C1–H15 1.089 1.089 0.002
C1–H16 1.089 1.089 0.000
C4–H17 1.091 1.091 0.017
N7–H18 1.008 1.008 -0.026
C10–H19 1.083 1.083 0.080